Reaction enthalpies from bond strengths, calculated (gas phase, 298.15 K, bond dissociation enthalpies in kcal/mol, machine-learned potential, ±0.5 kcal/mol)

COc1ncccc1CN + hydrogen sulfide, S -> NS + COc1ncccc1C; broken N-C in COc1ncccc1CN 73.3, S-H in hydrogen sulfide, S 90.9; formed N-S in NS 66.6, C-H in COc1ncccc1C 89.5; ΔH 164.2 - 156.1 = 8.1 kcal/mol